Calculated torsional profiles (gas phase, the rest relaxed at each angle, atoms numbered as in the SMILES, hydrogens last, ±0.1 kcal/mol)

O=c1cc(C2CCC2)[nH]c(=O)[nH]1

C3-C4-C5-C6 angle (degrees)	torsional energy (kcal/mol)
0	0.2
15	0.0
30	0.3
45	1.0
60	1.4
75	1.1
90	0.6
105	0.2
120	0.0
135	0.3
150	0.8
165	1.4
180	1.8
195	1.4
210	0.8
225	0.3
240	0.0
255	0.2
270	0.6
285	1.1
300	1.4
315	1.0
330	0.3
345	0.0

BCC(F)(F)F

B1-C2-C3-F4 angle (degrees)	torsional energy (kcal/mol)
0	3.5
15	2.8
30	1.6
45	0.5
60	0.0
75	0.5
90	1.5
105	2.8
120	3.5
135	2.8
150	1.6
165	0.5
180	0.0
195	0.5
210	1.6
225	2.8
240	3.5
255	2.8
270	1.5
285	0.5
300	0.0
315	0.5
330	1.6
345	2.8

Fc1ccc(-c2cc[nH]n2)cc1

C4-C5-C6-C7 angle (degrees)	torsional energy (kcal/mol)
0	0.0
15	0.0
30	0.3
45	1.0
60	2.1
75	3.2
90	3.6
105	3.1
120	2.0
135	1.0
150	0.3
165	0.0
180	0.0
195	0.0
210	0.3
225	1.0
240	2.0
255	3.1
270	3.6
285	3.2
300	2.1
315	1.0
330	0.3
345	0.0

CO[C@@H]1CCN1

C1-O2-C3-C4 angle (degrees)	torsional energy (kcal/mol)
0	4.2
15	2.7
30	1.0
45	0.0
60	0.1
75	0.9
90	2.3
105	3.6
120	3.8
135	2.7
150	1.1
165	0.1
180	0.1
195	1.0
210	2.0
225	2.7
240	2.7
255	2.2
270	1.6
285	1.4
300	2.0
315	3.4
330	4.8
345	5.1

CS(=O)(=O)C1=CCCS1(=O)=O

C1-S2-C5-C6 angle (degrees)	torsional energy (kcal/mol)
0	6.8
15	6.3
30	6.0
45	5.4
60	4.2
75	2.6
90	1.3
105	0.3
120	0.0
135	0.4
150	0.8
165	1.4
180	1.9
195	1.4
210	0.8
225	0.4
240	0.0
255	0.3
270	1.3
285	2.6
300	4.2
315	5.4
330	6.0
345	6.3

C#CCN1C=CCC1

C2-C3-N4-C5 angle (degrees)	torsional energy (kcal/mol)
0	4.2
15	3.3
30	2.1
45	0.8
60	0.0
75	0.2
90	1.3
105	2.8
120	3.5
135	2.5
150	1.4
165	0.7
180	0.8
195	0.7
210	1.4
225	2.5
240	3.5
255	2.8
270	1.3
285	0.2
300	0.0
315	0.8
330	2.1
345	3.3